Enthalpies of homolysis of c1ccc(CC2CCCC2)cc1 (computed, gas phase, 298.15 K, ±0.5 kcal/mol):

| bond | radicals formed | enthalpy of homolysis (kcal/mol) |
| --- | --- | --- |
| C-C | [CH2]c1ccccc1 + [CH]1CCCC1 | 74.3 |
| C-H | [CH](c1ccccc1)C1CCCC1 + [H] | 88.3 |
| C-H | c1ccc(C[C]2CCCC2)cc1 + [H] | 94.9 |
| C-H | [CH]1CCC(Cc2ccccc2)C1 + [H] | 96.2 |
| C-H | [CH]1CCCC1Cc1ccccc1 + [H] | 97.0 |
| C-C | [c]1ccccc1 + [CH2]C1CCCC1 | 103.0 |
| C-H | [c]1cccc(CC2CCCC2)c1 + [H] | 112.4 |
| C-H | [c]1ccccc1CC1CCCC1 + [H] | 112.4 |
| C-H | [c]1ccc(CC2CCCC2)cc1 + [H] | 112.8 |